**Calculated conformers of O=CN1CC[C@@H]2CCC[C@](Br)(NO)O[C@H]21 (isolated molecules, atoms numbered as in the SMILES, hydrogens last, machine-learned potential, ±0.4 kJ/mol)**

| conformer | shape | ΔE (kJ/mol) |
| --- | --- | --- |
| 1 | O1-C2-N3-C4 171°; C9-C10-N12-O13 175°; C10-N12-O13-H29 92°; hydrogen bond O13-H···O1 1.84 Å | 0.00 |
| 2 | O1-C2-N3-C4 -9°; C9-C10-N12-O13 63°; C10-N12-O13-H29 53° | 6.51 |
| 3 | O1-C2-N3-C4 168°; C9-C10-N12-O13 -58°; C10-N12-O13-H29 -93°; hydrogen bond O13-H···O1 1.89 Å | 8.76 |
| 4 | O1-C2-N3-C4 169°; C9-C10-N12-O13 62°; C10-N12-O13-H29 55° | 14.36 |
| 5 | O1-C2-N3-C4 -8°; C9-C10-N12-O13 -75°; C10-N12-O13-H29 128° | 16.72 |